Computed bond dissociation enthalpies of CSC(CO)C(=O)NCC(C)C (gas phase, 298.15 K, machine-learned potential, ±0.02 eV)

bond: radicals formed, bond dissociation enthalpy (eV)
N-H: CSC(CO)C(=O)[N]CC(C)C + [H], 4.715
O-H: CSC(C[O])C(=O)NCC(C)C + [H], 4.670
C-H: [CH2]C(C)CNC(=O)C(CO)SC + [H], 4.372
C-N: CSC([C]=O)CO + CC(C)C[NH], 4.346
C-N: CSC(CO)C([NH])=O + [CH2]C(C)C, 4.279
C-H: CSC(CO)C(=O)NC[C](C)C + [H], 4.233
C-O: [CH2]C(SC)C(=O)NCC(C)C + [OH], 4.139
C-H: [CH2]SC(CO)C(=O)NCC(C)C + [H], 4.109
C-H: CSC(CO)C(=O)N[CH]C(C)C + [H], 4.098
C-H: CSC([CH]O)C(=O)NCC(C)C + [H], 4.018
C-C: C[CH]CNC(=O)C(CO)SC + [CH3], 3.857
C-H: CS[C](CO)C(=O)NCC(C)C + [H], 3.835
C-C: CS[CH]CO + CC(C)CN[C]=O, 3.622
C-C: [CH2]NC(=O)C(CO)SC + C[CH]C, 3.563
C-C: CS[CH]C(=O)NCC(C)C + [CH2]O, 3.379
C-S: [CH3] + CC(C)CNC(=O)C([S])CO, 3.207
C-S: C[S] + CC(C)CNC(=O)[CH]CO, 3.009